Computed proton affinities (gas phase, 298.15 K, ±0.5 kcal/mol):

**CC(C)(C)COC(=O)CBr**

ion formed: atom, proton affinity (kcal/mol)
- CC(C)(C)COC(=[OH+])CBr: O, 199.5
- CC(C)(C)C[OH+]C(=O)CBr: O, 182.5

**CC(C)(C)COC(=O)CC(=O)O**

- CC(C)(C)COC(=[OH+])CC(=O)O: O, 208.8

**CC(C)(C)COC(=O)CC(C)(C)C**

- CC(C)(C)COC(=[OH+])CC(C)(C)C: O, 206.2
- CC(C)(C)C[OH+]C(=O)CC(C)(C)C: O, 189.0

**CC(C)(C)COC(=O)CC(F)F**

- CC(C)(C)COC(=[OH+])CC(F)F: O, 199.0
- CC(C)(C)C[OH+]C(=O)CC(F)F: O, 181.1

**CC(C)(C)COC(=O)CC=O**

- CC(C)(C)COC(=[OH+])CC=O: O, 207.3
- CC(C)(C)C[OH+]C(=O)CC=O: O, 193.3

**CC(C)(C)COC(=O)CCN**

- CC(C)(C)COC(=O)CC[NH3+]: N, 227.2

**CC(C)(C)COC(=O)CCO**

- CC(C)(C)COC(=[OH+])CCO: O, 210.9
- CC(C)(C)C[OH+]C(=O)CCO: O, 195.5

**CC(C)(C)COC(=O)CCl**

- CC(C)(C)COC(=[OH+])CCl: O, 199.6
- CC(C)(C)C[OH+]C(=O)CCl: O, 182.4

**CC(C)(C)COC(=O)CF**

- CC(C)(C)COC(=[OH+])CF: O, 197.9
- CC(C)(C)C[OH+]C(=O)CF: O, 181.1

**CC(C)(C)COC(=O)CS**

- CC(C)(C)COC(=[OH+])CS: O, 203.9
- CC(C)(C)C[OH+]C(=O)CS: O, 186.8

**CC(C)(C)COC(=O)Cc1ccccc1**

- CC(C)(C)COC(=[OH+])Cc1ccccc1: O, 208.1
- CC(C)(C)C[OH+]C(=O)Cc1ccccc1: O, 192.1

**CC(C)CC(=O)OCBr**

- CC(C)CC(=[OH+])OCBr: O, 194.4